# Computed isomers (gas phase, 298.15 K)

## C7H11NO4 (±0.2 kcal/mol)

isomer	ΔH relative to the lowest isomer listed (kcal/mol)
O=C(O)[C@H]1CCCC[C@@H]1[N+](=O)[O-]	0.0
O=C(O)[C@H]1CCCC[C@H]1[N+](=O)[O-]	1.5

## C9H8N4O (±0.6 kcal/mol)

isomer	ΔH relative to the lowest isomer listed (kcal/mol)
O=C(Nc1ccncn1)c1ccc[nH]1	0.0
O=C(Nc1ccccc1)n1cncn1	5.2
O=C(Nc1ccccc1)n1cnnc1	17.9
CC(=O)Nc1nnnc2ccccc12	35.7

## C12H21BO5S (±0.3 kcal/mol)

isomer	ΔH relative to the lowest isomer listed (kcal/mol)
C[C@H]1CCC[C@H](CCC(=O)[C@H]2C[C@H](B(O)O)SO2)O1	0.0
C[C@H]1CCC[C@H](CCC(=O)[C@H]2C[C@@H](B(O)O)SO2)O1	1.0
C[C@H]1CCC[C@H](CCC(=O)[C@@H]2C[C@H](B(O)O)SO2)O1	5.0
C[C@H]1CCC[C@H](CCC(=O)[C@@H]2C[C@@H](B(O)O)SO2)O1	5.2

## C18H24N2OS (±0.3 kcal/mol)

isomer	ΔH relative to the lowest isomer listed (kcal/mol)
C#CCOc1cc([C@H](C)[C@]23CCCC[C@H]2CSCC3)ncn1	0.0
C#CCOc1cc([C@H](C)[C@@]23CCCC[C@@H]2CSCC3)ncn1	2.7
C#CCOc1cc([C@H](C)[C@@]23CCCC[C@H]2CSCC3)ncn1	3.5
C#CCOc1cc([C@H](C)[C@]23CCCC[C@@H]2CSCC3)ncn1	3.7

## C9H12S2 (±0.2 kcal/mol)

isomer	ΔH relative to the lowest isomer listed (kcal/mol)
C=C[C@H](SC)S/C=C\C#CC	0.0
C=C[C@H](SC)S/C=C/C#CC	1.3

## C6H11NO2 (±0.19 kcal/mol)

isomer	ΔH relative to the lowest isomer listed (kcal/mol)
CC(=O)N[C@H]1C[C@H]1CO	0.0
CC(=O)N[C@H]1C[C@@H]1CO	0.4